Computed reaction thermochemistry (gas phase, 298.15 K, ±2 to 5 kJ/mol):

| reaction | type | reaction enthalpy (kJ/mol) | ΔG (kJ/mol) |
| --- | --- | --- | --- |
| CCN1CC(Br)CC1=O + N (ammonia) = CCN1CC(N)CC1=O + Br (hydrogen bromide) | exchange of bromine for amino | 14.0 | 16.9 |
| CCN1CC(Br)CC1=O + Cl (hydrogen chloride) = CCN1CC(Cl)CC1=O + Br (hydrogen bromide) | exchange of bromine for chlorine | 7.3 | 7.4 |
| CCN1CC(Br)CC1=O = CCN1CC=CC1=O + Br (hydrogen bromide) | loss of hydrogen bromide | 56.3 | 11.4 |
| CCN1CC(Br)CC1=O + C (methane) = CC (ethane) + CN1CC(Br)CC1=O | exchange of groups with methane | 17.9 | 14.3 |
| CCN1CC(Br)CC1=O + ClCl (chlorine) = CC(Cl)N1CC(Br)CC1=O + Cl (hydrogen chloride) | chlorination of a saturated carbon | -135.8 | -130.8 |
| CCN1CC(Br)CC1=O + ClCl (chlorine) = CCN1CC(Cl)(Br)CC1=O + Cl (hydrogen chloride) | chlorination of a saturated carbon | -110.8 | -106.9 |
| CCN1CC(Br)CC1=O = CCN1C=CCC1=O + Br (hydrogen bromide) | loss of hydrogen bromide | 57.5 | 12.2 |
| CCc1ccc2cc(OC)oc2c1 + ClCl (chlorine) = CCc1cc2oc(OC)cc2cc1Cl + Cl (hydrogen chloride) | chlorination of the aromatic ring | -124.0 | -120.5 |
| CCc1ccc2cc(OC)oc2c1 + O[N+](=O)[O-] (nitric acid) = CCc1ccc2c([N+](=O)[O-])c(OC)oc2c1 + O (water) | nitration of the aromatic ring with nitric acid | -111.9 | -107.3 |
| CCc1ccc2cc(OC)oc2c1 + ClCl (chlorine) = CCc1ccc2cc(OCCl)oc2c1 + Cl (hydrogen chloride) | chlorination of a saturated carbon | -119.5 | -115.9 |
| CCc1ccc2cc(OC)oc2c1 + C (methane) = CC (ethane) + COc1cc2ccc(C)cc2o1 | exchange of groups with methane | 11.3 | 5.7 |
| CCc1ccc2cc(OC)oc2c1 + ClCl (chlorine) = COc1cc2ccc(C(C)Cl)cc2o1 + Cl (hydrogen chloride) | chlorination of a saturated carbon | -127.1 | -123.1 |
| CCc1ccc2cc(OC)oc2c1 + O[N+](=O)[O-] (nitric acid) = CCc1cc2oc(OC)cc2cc1[N+](=O)[O-] + O (water) | nitration of the aromatic ring with nitric acid | -121.2 | -113.4 |
| CCc1ccc2cc(OC)oc2c1 + ClCl (chlorine) = CCc1ccc2c(Cl)c(OC)oc2c1 + Cl (hydrogen chloride) | chlorination of the aromatic ring | -101.6 | -101.8 |
| CC(C)(C)NN(c1cccc(N)c1)C(O)[Si](C)(C)C + O[N+](=O)[O-] (nitric acid) = CC(C)(C)NN(c1ccc([N+](=O)[O-])c(N)c1)C(O)[Si](C)(C)C + O (water) | nitration of the aromatic ring with nitric acid | -136.4 | -128.0 |
| CC(C)(C)NN(c1cccc(N)c1)C(O)[Si](C)(C)C + O[N+](=O)[O-] (nitric acid) = CC(C)(C)NN(c1cccc(N)c1[N+](=O)[O-])C(O)[Si](C)(C)C + O (water) | nitration of the aromatic ring with nitric acid | -116.5 | -107.1 |
| CC(C)(C)NN(c1cccc(N)c1)C(O)[Si](C)(C)C + C (methane) = CC (ethane) + CC(C)NN(c1cccc(N)c1)C(O)[Si](C)(C)C | exchange of groups with methane | 27.6 | 20.1 |
| CC(C)(C)NN(c1cccc(N)c1)C(O)[Si](C)(C)C + ClCl (chlorine) = CC(C)(C)NN(c1cc(N)cc(Cl)c1)C(O)[Si](C)(C)C + Cl (hydrogen chloride) | chlorination of the aromatic ring | -118.0 | -113.5 |
| CC(C)(C)NN(c1cccc(N)c1)C(O)[Si](C)(C)C = CC(C)(C)NN(C(=O)[Si](C)(C)C)c1cccc(N)c1 + [H][H] (hydrogen) | loss of hydrogen from the alcohol | 1.8 | -35.1 |
| CC(C)(C)NN(c1cccc(N)c1)C(O)[Si](C)(C)C + ClCl (chlorine) = CC(C)(C)NN(c1cccc(N)c1)C(O)[Si](C)(C)CCl + Cl (hydrogen chloride) | chlorination of a saturated carbon | -110.4 | -107.5 |
| CC(C)(C)NN(c1cccc(N)c1)C(O)[Si](C)(C)C + ClCl (chlorine) = CC(C)(C)NN(c1ccc(Cl)c(N)c1)C(O)[Si](C)(C)C + Cl (hydrogen chloride) | chlorination of the aromatic ring | -127.7 | -124.0 |
| COCC(C)=Cc1ccc(C)cc1 + Cl (hydrogen chloride) = COCC(C)(Cl)Cc1ccc(C)cc1 | addition of hydrogen chloride to the C=C bond | -65.0 | -16.7 |
| COCC(C)=Cc1ccc(C)cc1 + C=CC=C (1,3-butadiene) = COCC1(C)CC=CCC1c1ccc(C)cc1 | Diels-Alder reaction with 1,3-butadiene | -160.1 | -93.3 |
| COCC(C)=Cc1ccc(C)cc1 + O (water) = COCC(C)C(O)c1ccc(C)cc1 | addition of water to the C=C bond | -38.3 | 12.8 |
| COCC(C)=Cc1ccc(C)cc1 + C (methane) = C=C(C)COC + Cc1ccc(C)cc1 | exchange of groups with methane | 23.3 | 12.1 |
| COCC(C)=Cc1ccc(C)cc1 + [H][H] (hydrogen) = COCC(C)Cc1ccc(C)cc1 | hydrogenation of the C=C bond | -114.7 | -77.0 |
| COCC(C)=Cc1ccc(C)cc1 + O[N+](=O)[O-] (nitric acid) = COCC(C)=Cc1ccc(C)c([N+](=O)[O-])c1 + O (water) | nitration of the aromatic ring with nitric acid | -124.4 | -113.2 |
| COCC(C)=Cc1ccc(C)cc1 + ClCl (chlorine) = COCC(C)=Cc1ccc(C)c(Cl)c1 + Cl (hydrogen chloride) | chlorination of the aromatic ring | -127.5 | -121.3 |
| COCC(C)=Cc1ccc(C)cc1 + O (water) = COCC(C)(O)Cc1ccc(C)cc1 | addition of water to the C=C bond | -51.0 | -1.1 |
| C=CC=C(S)C(=O)C(F)F + Cl (hydrogen chloride) = C=CCC(S)(Cl)C(=O)C(F)F | addition of hydrogen chloride to the C=C bond | 0.4 | 46.4 |
| C=CC=C(S)C(=O)C(F)F + O (water) = C=CC=C(S)C(O)(O)C(F)F | hydration of the carbonyl group | -24.6 | 25.1 |
| C=CC=C(S)C(=O)C(F)F + O (water) = CC(O)C=C(S)C(=O)C(F)F | addition of water to the C=C bond | -29.4 | 16.5 |
| C=CC=C(S)C(=O)C(F)F + BrBr (bromine) = C=CC(Br)C(S)(Br)C(=O)C(F)F | addition of bromine to the C=C bond | -43.8 | 5.1 |
| C=CC=C(S)C(=O)C(F)F + [H][H] (hydrogen) = C=CCC(S)C(=O)C(F)F | hydrogenation of the C=C bond | -80.7 | -45.9 |
| C=CC=C(S)C(=O)C(F)F + Br (hydrogen bromide) = C=CCC(S)(Br)C(=O)C(F)F | addition of hydrogen bromide to the C=C bond | -7.1 | 38.7 |
| C=CC=C(S)C(=O)C(F)F + C=CC=C (1,3-butadiene) = O=C(C(S)=CC1CC=CCC1)C(F)F | Diels-Alder reaction with 1,3-butadiene | -150.3 | -89.3 |
| C=CC=C(S)C(=O)C(F)F + [H][H] (hydrogen) = CCC=C(S)C(=O)C(F)F | hydrogenation of the C=C bond | -109.7 | -74.9 |
| COC(=O)c1cncc(F)c1 + ClCl (chlorine) = O=C(OCCl)c1cncc(F)c1 + Cl (hydrogen chloride) | chlorination of a saturated carbon | -115.2 | -111.8 |
| COC(=O)c1cncc(F)c1 + O[N+](=O)[O-] (nitric acid) = COC(=O)c1cc(F)cnc1[N+](=O)[O-] + O (water) | nitration of the aromatic ring with nitric acid | -93.2 | -87.8 |
| COC(=O)c1cncc(F)c1 + O (water) = CO (methanol) + O=C(O)c1cncc(F)c1 | hydrolysis of the C(=O)-O bond | 22.1 | 16.9 |
| COC(=O)c1cncc(F)c1 + ClCl (chlorine) = COC(=O)c1cc(F)cnc1Cl + Cl (hydrogen chloride) | chlorination of the aromatic ring | -102.7 | -100.5 |
| COC(=O)c1cncc(F)c1 + ClCl (chlorine) = COC(=O)c1cnc(Cl)c(F)c1 + Cl (hydrogen chloride) | chlorination of the aromatic ring | -119.5 | -117.5 |
| COC(=O)c1cncc(F)c1 + C (methane) = COC=O (methyl formate) + Cc1cncc(F)c1 | exchange of groups with methane | 34.8 | 23.1 |
| COC(=O)c1cncc(F)c1 + O[N+](=O)[O-] (nitric acid) = COC(=O)c1cncc(F)c1[N+](=O)[O-] + O (water) | nitration of the aromatic ring with nitric acid | -72.1 | -66.6 |
| [O-][N+]#Cc1ccncc1 + C (methane) = C#[N+][O-] + Cc1ccncc1 | exchange of groups with methane | 22.0 | 9.7 |
| [O-][N+]#Cc1ccncc1 + O[N+](=O)[O-] (nitric acid) = O=[N+]([O-])c1cnccc1C#[N+][O-] + O (water) | nitration of the aromatic ring with nitric acid | -97.8 | -93.1 |
| [O-][N+]#Cc1ccncc1 + O[N+](=O)[O-] (nitric acid) = O=[N+]([O-])c1cc(C#[N+][O-])ccn1 + O (water) | nitration of the aromatic ring with nitric acid | -110.8 | -106.8 |
| [O-][N+]#Cc1ccncc1 + ClCl (chlorine) = [O-][N+]#Cc1ccncc1Cl + Cl (hydrogen chloride) | chlorination of the aromatic ring | -114.5 | -113.6 |
| [O-][N+]#Cc1ccncc1 + ClCl (chlorine) = [O-][N+]#Cc1ccnc(Cl)c1 + Cl (hydrogen chloride) | chlorination of the aromatic ring | -124.4 | -123.9 |
| NC(=O)C=CC=CCC(=O)O + [H][H] (hydrogen) = NC(=O)C=CCCCC(=O)O | hydrogenation of the C=C bond | -105.2 | -71.6 |
| NC(=O)C=CC=CCC(=O)O + Cl (hydrogen chloride) = NC(=O)CC(Cl)C=CCC(=O)O | addition of hydrogen chloride to the C=C bond | -46.0 | 5.7 |
| NC(=O)C=CC=CCC(=O)O + C=CC=C (1,3-butadiene) = NC(=O)C=CC1CC=CCC1CC(=O)O | Diels-Alder reaction with 1,3-butadiene | -153.4 | -86.3 |
| NC(=O)C=CC=CCC(=O)O + O (water) = N (ammonia) + O=C(O)C=CC=CCC(=O)O | hydrolysis of the C(=O)-N bond | 3.2 | 5.2 |
| NC(=O)C=CC=CCC(=O)O + C (methane) = CC=CC=CCC(=O)O + NC=O (formamide) | exchange of groups with methane | 37.3 | 27.4 |
| NC(=O)C=CC=CCC(=O)O + O (water) = NC(=O)C(O)CC=CCC(=O)O | addition of water to the C=C bond | -31.3 | 21.0 |
| NC(=O)C=CC=CCC(=O)O + CN (methylamine) = CNC(=O)CC=CC=CC(N)=O + O (water) | condensation of the acid with methylamine | -24.1 | -20.8 |
| NC(=O)C=CC=CCC(=O)O + [H][H] (hydrogen) = NC(=O)CCC=CCC(=O)O | hydrogenation of the C=C bond | -104.1 | -62.0 |
| CC(=O)NCNS(=O)(=O)CS + ClCl (chlorine) = O=C(CCl)NCNS(=O)(=O)CS + Cl (hydrogen chloride) | chlorination of a saturated carbon | -111.5 | -106.3 |
| CC(=O)NCNS(=O)(=O)CS + C (methane) = CC (ethane) + O=CNCNS(=O)(=O)CS | exchange of groups with methane | 36.8 | 34.8 |
| CC(=O)NCNS(=O)(=O)CS + ClCl (chlorine) = CC(=O)NC(Cl)NS(=O)(=O)CS + Cl (hydrogen chloride) | chlorination of a saturated carbon | -115.4 | -110.2 |
| CC(=O)NCNS(=O)(=O)CS + O (water) = CC(=O)O (acetic acid) + NCNS(=O)(=O)CS | hydrolysis of the C(=O)-N bond | 23.4 | 16.0 |
| CS(=O)(=O)CCCCC1CC1 + C (methane) = CCC1CC1 (ethylcyclopropane) + CCCS(C)(=O)=O | exchange of groups with methane | 12.4 | 2.5 |
| CS(=O)(=O)CCCCC1CC1 + [H][H] (hydrogen) = CC(C)CCCCS(C)(=O)=O | opening of the three-membered ring with hydrogen | -155.8 | -122.4 |
| CS(=O)(=O)CCCCC1CC1 + ClCl (chlorine) = CS(=O)(=O)C(Cl)CCCC1CC1 + Cl (hydrogen chloride) | chlorination of a saturated carbon | -112.7 | -109.1 |
| CS(=O)(=O)CCCCC1CC1 + ClCl (chlorine) = CS(=O)(=O)CC(Cl)CCC1CC1 + Cl (hydrogen chloride) | chlorination of a saturated carbon | -126.1 | -119.9 |
| CS(=O)(=O)CCCCC1CC1 + [H][H] (hydrogen) = CCCCCCCS(C)(=O)=O | opening of the three-membered ring with hydrogen | -150.6 | -118.9 |
| CS(=O)(=O)CCCCC1CC1 + C (methane) = CCCC1CC1 + CCS(C)(=O)=O | exchange of groups with methane | 11.8 | 1.9 |
| CC(C)(C)COCC1CC1 + C (methane) = CC(C)C (isobutane) + CCOCC1CC1 | exchange of groups with methane | 22.7 | 13.8 |
| CC(C)(C)COCC1CC1 + ClCl (chlorine) = CC(C)(C)COC(Cl)C1CC1 + Cl (hydrogen chloride) | chlorination of a saturated carbon | -147.2 | -143.2 |
| CC(C)(C)COCC1CC1 + C (methane) = CC (ethane) + CC(C)COCC1CC1 | exchange of groups with methane | 23.0 | 17.0 |
| CC(C)(C)COCC1CC1 + [H][H] (hydrogen) = CC(C)COCC(C)(C)C | opening of the three-membered ring with hydrogen | -160.5 | -127.2 |
| CC(C)(C)COCC1CC1 + ClCl (chlorine) = CC(C)(C)COCC1(Cl)CC1 + Cl (hydrogen chloride) | chlorination of a saturated carbon | -125.6 | -121.8 |
| CC(C)(C)COCC1CC1 + [H][H] (hydrogen) = CCCCOCC(C)(C)C | opening of the three-membered ring with hydrogen | -152.9 | -120.6 |
| CS(=O)c1cccc(CBr)c1 + N (ammonia) = CS(=O)c1cccc(CN)c1 + Br (hydrogen bromide) | exchange of bromine for amino | 20.3 | 21.6 |
| CS(=O)c1cccc(CBr)c1 + O[N+](=O)[O-] (nitric acid) = CS(=O)c1cc(CBr)ccc1[N+](=O)[O-] + O (water) | nitration of the aromatic ring with nitric acid | -117.4 | -108.6 |
| CS(=O)c1cccc(CBr)c1 + ClCl (chlorine) = O=S(CCl)c1cccc(CBr)c1 + Cl (hydrogen chloride) | chlorination of a saturated carbon | -103.7 | -100.4 |
| CS(=O)c1cccc(CBr)c1 + C (methane) = CBr (bromomethane) + Cc1cccc(S(C)=O)c1 | exchange of groups with methane | 12.7 | 4.0 |
| CS(=O)c1cccc(CBr)c1 + ClCl (chlorine) = CS(=O)c1cc(CBr)ccc1Cl + Cl (hydrogen chloride) | chlorination of the aromatic ring | -120.6 | -117.3 |
| CS(=O)c1cccc(CBr)c1 + Cl (hydrogen chloride) = CS(=O)c1cccc(CCl)c1 + Br (hydrogen bromide) | exchange of bromine for chlorine | 11.8 | 11.0 |
| CS(=O)c1cccc(CBr)c1 + ClCl (chlorine) = CS(=O)c1cccc(C(Cl)Br)c1 + Cl (hydrogen chloride) | chlorination of a saturated carbon | -104.5 | -101.1 |
| CS(=O)c1cccc(CBr)c1 + O[N+](=O)[O-] (nitric acid) = CS(=O)c1ccc([N+](=O)[O-])c(CBr)c1 + O (water) | nitration of the aromatic ring with nitric acid | -107.8 | -100.7 |